Conformers of CS[C@]1(O)C[C@H](/C=N/O)C[C@@](N)(P(C)C)[C@@H]1S(C)(=O)=O, calculated (gas phase, atoms numbered as in the SMILES, hydrogens last, ±0.4 kJ/mol)

| conformer | shape | energy above the lowest (kJ/mol) |
| --- | --- | --- |
| 1 | C1-S2-C3-O4 52°; S2-C3-O4-H24 71°; C5-C6-C7-N8 20°; C7-N8-O9-H29 -179°; C10-C11-N12-H32 174°; hydrogen bond O4-H···O19 1.89 Å; hydrogen bond N12-H···O20 2.23 Å | 0.00 |
| 2 | C1-S2-C3-O4 56°; S2-C3-O4-H24 63°; C5-C6-C7-N8 117°; C7-N8-O9-H29 180°; C10-C11-N12-H32 -59°; hydrogen bond O4-H···O19 1.93 Å; hydrogen bond N12-H···O20 2.16 Å | 7.66 |
| 3 | C1-S2-C3-O4 58°; S2-C3-O4-H24 62°; C5-C6-C7-N8 63°; C7-N8-O9-H29 -177°; C10-C11-N12-H32 178°; S2 on C3 axial; O4 on C3 equatorial; C7 on C6 axial; N12 on C11 axial; P13 on C11 equatorial; S17 on C16 equatorial; hydrogen bond O4-H···O20 1.81 Å; hydrogen bond N12-H···O19 2.10 Å | 8.16 |
| 4 | C1-S2-C3-O4 52°; S2-C3-O4-H24 71°; C5-C6-C7-N8 16°; C7-N8-O9-H29 -178°; C10-C11-N12-H32 -165°; hydrogen bond O4-H···O20 1.89 Å; hydrogen bond N12-H···O19 2.18 Å | 10.38 |
| 5 | C1-S2-C3-O4 51°; S2-C3-O4-H24 69°; C5-C6-C7-N8 -148°; C7-N8-O9-H29 179°; C10-C11-N12-H32 -52°; S2 on C3 axial; O4 on C3 equatorial; C7 on C6 axial; N12 on C11 axial; P13 on C11 equatorial; S17 on C16 equatorial; hydrogen bond O4-H···O19 1.74 Å | 13.01 |